Computed interaction energies (gas phase, molecules kept rigid in the shapes that they have in contact, zero with the same shapes far apart, ±0.1 kcal/mol)

FF and C=CC=O, F···O

| distance (Å) | interaction energy (kcal/mol) |
| --- | --- |
| 2.22 | -0.2 |
| 2.42 | -1.4 |
| 2.62 | -1.7 |
| 2.82 | -1.6 |
| 3.02 | -1.3 |
| 3.32 | -1.0 |
| 3.62 | -0.7 |
| 4.12 | -0.4 |
| 4.62 | -0.2 |
| 5.62 | 0.0 |
| 6.62 | 0.0 |
| 8.62 | 0.0 |

NC(=O)CBr and CS, H···S

| distance (Å) | interaction energy (kcal/mol) |
| --- | --- |
| 2.39 | -2.9 |
| 2.59 | -4.4 |
| 2.79 | -4.7 |
| 2.99 | -4.5 |
| 3.19 | -4.0 |
| 3.49 | -3.2 |
| 3.79 | -2.5 |
| 4.29 | -1.5 |
| 4.79 | -1.0 |
| 5.79 | -0.4 |
| 6.79 | -0.2 |
| 8.79 | -0.1 |